# Reaction energies (computed, gas phase, 298.15 K, machine-learned potential, ±0.6 kcal/mol)

| reaction | reaction enthalpy (kcal/mol) | ΔG (kcal/mol) |
| --- | --- | --- |
| O=C(O)C1C=C(B(O)O)C1 + [H][H] -> O=C(O)C1CC(B(O)O)C1 | -32.5 | -22.3 |